Enthalpies of isomers (computed, gas phase, 298.15 K)

C8H14BNO2 (±2 kJ/mol):

isomer: relative enthalpy (kJ/mol)
OB(O)C#C[C@@H]1CCCNCC1: 202
C=CC[C@@H](C=C)N/C=C\B(O)O: 195
CN(C)/C=C/C=C/C=C/B(O)O: 191
CN(C)[C@H]1C=C[C@@H](B(O)O)C=C1: 150
CC(C)n1ccc(CB(O)O)c1: 45
CC(C)(C)c1ccc(B(O)O)[nH]1: 0

C15H21F2N (±1.2 kJ/mol):

FC(F)[C@@H]1CCCCC[C@@H]1NCc1ccccc1: 9
FC(F)[C@@H]1CCCCC[C@H]1NCc1ccccc1: 0

C6H8O3 (±0.8 kJ/mol):

COC(=O)/C=C\C=C/O: 6
COC(=O)/C=C/C=C\O: 2
COC(=O)/C=C\C=C\O: 2
COC(=O)/C=C/C=C/O: 0

C6H9NO5 (±0.9 kJ/mol):

O=C(/C=C\[C@@H](O)[N+](=O)[O-])CCO: 5
O=C(/C=C/[C@@H](O)[N+](=O)[O-])CCO: 0

C10H18FNO3Si (±1.1 kJ/mol):

C=C[C@@H]1OCC[C@@H]([Si](C)(C)C)[C@]1(F)[N+](=O)[O-]: 14
C=C[C@@H]1OCC[C@@H]([Si](C)(C)C)[C@@]1(F)[N+](=O)[O-]: 12
C=C[C@@H]1OCC[C@H]([Si](C)(C)C)[C@]1(F)[N+](=O)[O-]: 7
C=C[C@@H]1OCC[C@H]([Si](C)(C)C)[C@@]1(F)[N+](=O)[O-]: 0

C8H12 (±1.5 kJ/mol):

C=C(C)CCC#CC: 12
C=CCC1=C[C@@H](C)C1: 9
CC#C/C=C\C(C)C: 0

C10H15NO (±0.9 kJ/mol):

O=C1N[C@@H](C2CC2)[C@H]1C1CCC1: 3
O=C1N[C@@H](C2CC2)[C@@H]1C1CCC1: 0

C12H17FN2O4 (±3 kJ/mol):

CC[C@@H]1C[C@@H](C(=O)Oc2ncon2)C[C@@H](OC)[C@@H]1F: 103
CN1CO[C@@H](C#N)[C@@](CO)(C(=O)O)[C@H]2C[C@@H](F)C[C@@H]21: 46
CCOc1c(NC(C)=O)ccc([C@@H](N)OCO)c1F: 0